## Electron affinities of radicals, calculated (gas phase, 298.15 K, machine-learned potential, ±2 kJ/mol)

radical           anion              electron affinity (kJ/mol)
NC[N]C(=O)NCCO    NC[N-]C(=O)NCCO    284
NCNC(=O)[N]CCO    NCNC(=O)[N-]CCO    265
NCNC(=O)NCC[O]    NCNC(=O)NCC[O-]    243
NCCC=CC[O]        NCCC=CC[O-]        199
C1CC2NCSC2C[N]1   C1CC2NCSC2C[N-]1   117
CC#CCC([O])=NC    CC#CCC([O-])=NC    261
FC(F)CC=C[S]      FC(F)CC=C[S-]      249
COC(=O)[C](CO)CO  COC(=O)[C-](CO)CO  218
COC(=O)C(C[O])CO  COC(=O)C(C[O-])CO  269
N#C[CH]CCOC=O     N#C[CH-]CCOC=O     169
[CH2]C(=O)OC=CO   [CH2-]C(=O)OC=CO   228
CC(=O)OC=C[O]     CC(=O)OC=C[O-]     201